Reaction enthalpies from bond strengths, calculated (isolated molecules, 298.15 K, bond dissociation enthalpies in kJ/mol, ±2 kJ/mol):

COP(OC)OCCN + C -> CCN + COP(OC)OC: ΔH 27.2 kJ/mol
  broken: C-C in COP(OC)OCCN 342.8, C-H in C 438.0
  formed: C-C in CCN 345.1, C-H in COP(OC)OC 408.5

COP(OC)OCCO + CCl -> CCO + COP(OC)OCCl: ΔH 6.3 kJ/mol
  broken: C-C in COP(OC)OCCO 368.9, C-Cl in CCl 349.7
  formed: C-C in CCO 363.9, C-Cl in COP(OC)OCCl 348.4

COP(OC)OCO + [H][H] -> O + COP(OC)OC: ΔH -53.7 kJ/mol
  broken: O-C in COP(OC)OCO 415.8, H-H in [H][H] 435.4
  formed: O-H in O 496.4, C-H in COP(OC)OC 408.5

CC(=O)COS(=O)(=O)O + ClCl -> O=S(=O)(O)OCCl + CC(=O)Cl: ΔH -96.1 kJ/mol
  broken: C-C in CC(=O)COS(=O)(=O)O 365.7, Cl-Cl in ClCl 242.0
  formed: C-Cl in O=S(=O)(O)OCCl 351.4, C-Cl in CC(=O)Cl 352.4